Heats of reaction, calculated (isolated molecules, 298.15 K, machine-learned potential, ±0.6 kcal/mol):

reaction: heat of reaction (kcal/mol) | Gibbs energy of reaction (kcal/mol)
CC1COC(Cl)C1 → CC1C=COC1 + hydrogen chloride, Cl: 16.7 | 5.8
C#CC1CCC1C(N)=O + hydrogen, [H][H] → C=CC1CCC1C(N)=O: -40.8 | -31.8
OCCCCCO + methane, C → 1-butanol, CCCCO + ethanol, CCO: 3.2 | -0.1
CC(CCC#N)C(=O)O + methylamine, CN → CNC(=O)C(C)CCC#N + water, O: -6.0 | -5.7
CC=CP(=O)(OC)OC + water, O → CC=CP(=O)(O)OC + methanol, CO: 2.8 | 1.9
NCOC(=O)C(N)C=O + methanol, CO → COC(O)C(N)C(=O)OCN: -15.9 | -2.6